**Electron affinities of radicals (computed, isolated molecules, 298.15 K, machine-learned potential, ±0.4 kcal/mol)**

| radical | anion | electron affinity (kcal/mol) |
| --- | --- | --- |
| [O]CCPCCF | [O-]CCPCCF | 53.6 |